Enthalpies of isomers, computed (isolated molecules, 298.15 K)

C13H16FN (±0.011 eV):

isomer                                relative enthalpy (eV)
CN(C)[C@@H]1C[C@@H]1/C=C/c1ccc(F)cc1  0.000
CN(C)[C@@H]1C[C@H]1/C=C/c1ccc(F)cc1   0.007
CN(C)[C@@H]1C[C@H]1/C=C\c1ccc(F)cc1   0.071
CN(C)[C@@H]1C[C@@H]1/C=C\c1ccc(F)cc1  0.079

C9H14BNO5S (±0.03 eV):

isomer                                 relative enthalpy (eV)
C[C@@H](O)C(=O)Nc1cscc1C[C@H](O)B(O)O  0.000
COc1coc(O[C@@H]2CCSC[C@H]2B(O)O)n1     1.243

C11H12O2 (±0.01 eV):

isomer               relative enthalpy (eV)
C=CCO/C=C\Oc1ccccc1  0.000
C=CCO/C=C/Oc1ccccc1  0.025